# Computed geometry (gas phase, Å, at the energy minimum)

51
C18H30O2S
H 2.288 -0.284 -5.966
H -1.773 1.925 2.981
C 1.836 -1.099 -2.626
H -2.481 1.126 1.581
C 1.641 -0.054 2.136
H 2.428 0.653 2.395
H 0.483 1.016 -4.820
H 0.968 -1.887 3.106
C 0.449 -0.462 -2.458
C 0.388 -0.064 -4.958
S -2.052 -0.051 -3.619
H 1.696 -2.178 -2.737
H 3.533 -1.119 -3.949
C -1.086 -0.913 4.689
H -0.428 -1.739 -3.916
C -0.126 -0.169 3.780
H -2.157 0.822 5.368
C 2.593 -0.576 -3.846
C 0.999 1.186 -0.606
H -3.905 0.833 3.633
C -2.380 -0.109 4.838
H 0.968 2.255 -0.365
H -1.307 -1.890 4.248
C 1.179 -0.850 3.377
H -0.073 -0.989 -1.658
H -3.333 -0.700 3.002
H 2.030 -0.708 1.355
H 2.428 -0.958 -1.719
C -3.010 0.228 3.485
C -2.029 0.948 2.558
H 0.467 1.763 1.792
O -0.619 1.772 -2.296
H 1.621 -1.779 -5.336
C 0.568 1.014 -2.051
H -1.808 0.446 -1.261
H 2.859 0.474 -3.704
C 0.380 0.683 1.613
C -0.339 -0.662 -3.757
H -1.025 -0.849 1.975
C 1.759 -0.716 -5.116
H -2.632 1.731 -2.176
H -3.095 -0.657 5.453
H -0.214 -0.213 -5.855
H 0.114 0.797 4.247
H 1.924 -0.863 4.171
O 0.120 0.475 0.237
C -0.768 0.118 2.429
H -0.639 -1.096 5.668
H 2.031 0.837 -0.477
H 1.328 1.503 -2.664
C -1.801 1.029 -2.180

Structure: C1CC[C@@H]2[C@@H](C1)CC[C@H]2OC[C@@H]1OCS[C@H]2CCCC[C@@H]12

18
C5H10O2S
C 1.769 -0.143 -1.752
O -0.649 0.206 -0.492
H -1.974 1.461 0.330
O 1.044 -2.385 -2.135
H 2.121 0.179 -0.772
H 0.733 1.203 1.737
H 1.226 0.698 -2.179
C 0.847 -1.318 -1.599
H -0.133 -1.654 0.253
C -0.360 -1.161 -0.698
H -2.575 -0.205 0.146
C -1.710 0.409 0.407
H -1.205 -1.680 -1.158
H 2.606 -0.422 -2.384
H -0.554 2.294 2.309
S -1.327 0.018 2.126
H 0.248 1.190 3.442
C -0.105 1.309 2.421

Structure: CSCOCC(C)=O

18
C4H10N2OSi
O -1.893 0.053 -1.582
H 0.159 3.104 1.423
H 2.623 0.655 1.210
N -0.475 1.013 -0.105
Si -0.997 -2.619 -1.552
H 1.993 -0.126 -0.343
H 1.374 2.265 2.387
H -0.334 1.794 2.491
H -0.893 -2.405 -3.001
H 0.395 -1.351 0.030
C 0.659 1.153 0.706
H -2.389 -2.887 -1.166
H -1.100 1.799 -0.169
C -0.933 -0.064 -0.834
C 0.457 2.132 1.821
N -0.319 -1.272 -0.674
C 1.816 0.510 0.510
H -0.146 -3.756 -1.151

Structure: C=C(C)NC(=O)N[SiH3]